Calculated bonds broken and formed (gas phase, 298.15 K, bond dissociation enthalpies in kJ/mol, ±2 kJ/mol)

O=Cc1csc(F)n1 + [H][H] → O=Cc1cscn1 + F; broken C-F in O=Cc1csc(F)n1 515, H-H in [H][H] 435; formed C-H in O=Cc1cscn1 469, F-H in F 570; ΔH 950 - 1039 = -89 kJ/mol

CCc1ccc(C=O)nc1 + Cl → CCCl + O=Cc1ccccn1; broken C-C in CCc1ccc(C=O)nc1 434, Cl-H in Cl 431; formed C-Cl in CCCl 354, C-H in O=Cc1ccccn1 475; ΔH 865 - 829 = 36 kJ/mol

COCCC(=O)OCc1ccc(N)cc1 + O → Nc1ccc(COC(=O)CCO)cc1 + CO; broken C-O in COCCC(=O)OCc1ccc(N)cc1 359, O-H in O 496; formed C-O in Nc1ccc(COC(=O)CCO)cc1 404, O-H in CO 438; ΔH 855 - 842 = 13 kJ/mol

CC(C)(C)c1ccncc1S + C → CC(C)(C)C + Sc1cccnc1; broken C-C in CC(C)(C)c1ccncc1S 402, C-H in C 438; formed C-C in CC(C)(C)C 366, C-H in Sc1cccnc1 471; ΔH 840 - 837 = 3 kJ/mol